Calculated positions (pm) and forces (nN, ±0.014), distorted molecules. Atoms in the order of the SMILES, hydrogens last

# C=C[C@@H](C=O)/C=C\CC(C)=O

Energy above the relaxed shape: 280 zJ

atom x y z Fx Fy Fz
C1 -28.4 370.1 -108.8 10.505 1.905 -4.971
C2 -83.1 278.7 -44.6 -7.026 -8.719 4.827
C3 -34.0 133.7 -33.6 1.244 4.935 4.815
C4 -14.8 103.5 117.9 -1.904 0.251 -0.400
O5 81.7 51.9 164.9 2.085 -0.703 0.255
C6 -121.0 38.0 -86.0 -4.430 -12.295 -3.102
C7 -96.6 -108.1 -101.7 -1.443 9.683 1.846
C8 29.2 -167.6 -57.4 3.257 3.846 -3.914
C9 26.7 -241.3 65.2 0.676 -1.540 1.821
C10 155.9 -278.3 126.2 2.218 1.035 -0.872
O11 -77.5 -271.0 115.0 -2.841 -0.975 1.787
H12 -61.7 464.7 -116.0 -1.959 4.725 -0.527
H13 79.1 350.5 -148.5 -3.168 0.760 0.639
H14 -186.1 292.3 -2.2 1.537 -0.052 -0.383
H15 61.5 125.7 -73.1 3.216 -0.067 -1.424
H16 -99.6 123.3 186.1 -0.351 0.427 -0.629
H17 -226.1 62.3 -103.3 0.574 0.385 -0.289
H18 -177.4 -169.5 -134.7 -0.625 -0.278 -0.270
H19 64.8 -232.9 -135.5 0.603 -0.872 -0.484
H20 109.1 -86.8 -51.2 -1.279 -1.553 0.038
H21 149.5 -346.3 204.7 -1.162 -2.204 1.889
H22 229.1 -319.5 55.7 -0.233 0.726 -0.102
H23 195.5 -189.6 174.7 0.504 0.581 -0.555

# CC(C)C(=C=O)CP(C)C

Energy above the relaxed shape: 715 zJ

atom x y z Fx Fy Fz
C1 106.2 244.9 -71.6 0.453 5.733 8.505
C2 115.4 135.5 34.5 -9.677 1.618 -4.449
C3 168.5 182.6 152.7 1.354 6.938 9.487
C4 -36.7 57.1 42.2 6.885 10.012 13.608
C5 -95.8 79.5 163.0 3.250 -2.089 -7.993
O6 -141.0 97.2 266.1 -1.730 1.019 4.170
C7 -77.5 -19.1 -58.1 -5.098 -2.480 -10.532
P8 -4.3 -175.6 -97.6 4.790 -2.707 5.588
C9 -111.8 -251.5 -206.3 10.817 -1.341 -10.743
C10 -69.4 -268.3 54.0 3.069 8.341 3.526
H11 42.6 337.3 -39.0 1.491 -2.649 -0.070
H12 63.0 216.1 -153.0 -3.735 -3.256 -8.031
H13 200.9 289.2 -93.0 1.479 -0.033 -0.323
H14 157.8 59.9 -10.8 5.028 -6.250 -3.062
H15 175.4 122.5 241.8 0.388 -1.886 -0.251
H16 267.4 238.9 148.5 -1.936 -1.161 -0.664
H17 92.9 261.0 199.4 2.240 -1.408 -1.771
H18 -73.6 36.7 -156.9 -0.031 -0.478 1.116
H19 -181.6 -29.2 -41.9 -2.461 -1.105 -0.446
H20 -201.2 -240.5 -182.2 -12.937 0.971 3.225
H21 -82.6 -360.2 -223.3 -0.613 2.464 0.194
H22 -93.4 -188.5 -307.7 -1.020 -2.846 2.795
H23 -25.3 -359.6 69.1 0.581 -4.046 0.005
H24 -18.1 -204.1 150.3 -2.376 -2.409 -3.836
H25 -176.4 -253.3 64.7 -0.211 -0.955 -0.045

# CC(=O)C[C@@](O)(C#N)CF

Energy above the relaxed shape: 1270 zJ

atom x y z Fx Fy Fz
C1 -17.9 266.1 104.2 3.625 -32.003 20.691
C2 -11.7 142.6 -5.8 -2.521 8.763 -3.417
O3 -7.2 201.4 -126.5 -0.055 -6.900 8.268
C4 -49.7 -17.1 43.5 8.480 9.556 -5.625
C5 19.7 -88.6 -71.4 2.127 -4.942 10.562
O6 -23.3 -60.1 -185.9 -6.449 -6.127 -7.781
C7 166.8 -84.5 -76.7 16.656 5.260 2.179
N8 292.4 -52.3 -75.6 -15.316 -4.314 -0.325
C9 -18.5 -237.3 -27.2 2.523 1.802 -13.702
F10 24.9 -267.4 85.8 3.206 -1.908 8.650
H11 -124.8 227.8 179.3 4.505 2.079 -3.854
H12 62.2 264.6 210.3 -3.203 0.278 -6.134
H13 -34.7 338.7 65.4 -4.935 25.106 -12.998
H14 -148.8 -29.6 34.9 -5.679 -0.627 0.160
H15 -1.4 -10.3 135.1 0.634 -1.395 2.859
H16 -15.3 21.9 -221.5 1.084 6.579 -1.240
H17 -123.2 -246.8 -35.0 -2.077 -0.532 -0.570
H18 42.8 -287.9 -112.8 -2.606 -0.671 2.276